## Heats of reaction (calculated, gas phase, 298.15 K, machine-learned potential, ±3 kJ/mol)

reaction: heat of reaction (kJ/mol); ΔG (kJ/mol); log10 K
- C=CCOC(=O)CC#N + Cl -> N#CCC(=O)OCCCCl: -70.7; -24.8; 4.4
- C=CCOC(=O)CC(C)C + BrBr -> CC(C)CC(=O)OCC(Br)CBr: -124.2; -73.9; 12.9